## Bonds broken and formed (calculated, isolated molecules, 298.15 K, bond dissociation enthalpies in kcal/mol, ±0.6 kcal/mol)

COCC=Cc1cccc(C(C)=O)c1 + ClCl (chlorine) → COC(Cl)C=Cc1cccc(C(C)=O)c1 + Cl (hydrogen chloride)
Broken: C-H in COCC=Cc1cccc(C(C)=O)c1 76.2, Cl-Cl in ClCl (chlorine) 57.8
Formed: C-Cl in COC(Cl)C=Cc1cccc(C(C)=O)c1 64.7, H-Cl in Cl (hydrogen chloride) 103.0
ΔH = 134.0 - 167.7 = -33.7 kcal/mol

COCC=Cc1cccc(C=O)c1 + Cl (hydrogen chloride) → COC(Cl)C=Cc1cccc(C=O)c1 + [H][H] (hydrogen)
Broken: C-H in COCC=Cc1cccc(C=O)c1 75.9, Cl-H in Cl (hydrogen chloride) 103.0
Formed: C-Cl in COC(Cl)C=Cc1cccc(C=O)c1 64.6, H-H in [H][H] (hydrogen) 104.1
ΔH = 178.9 - 168.7 = 10.2 kcal/mol

COCC=Cc1cccc(S(C)(=O)=O)c1 + OO (hydrogen peroxide) → COCC=CO + CS(=O)(=O)c1cccc(O)c1
Broken: C-C in COCC=Cc1cccc(S(C)(=O)=O)c1 117.9, O-O in OO (hydrogen peroxide) 50.1
Formed: C-O in COCC=CO 112.4, C-O in CS(=O)(=O)c1cccc(O)c1 112.0
ΔH = 168.0 - 224.4 = -56.4 kcal/mol